Distorted molecules, computed positions (Å) and forces (eV/Å, ±0.009). Atoms in the order of the SMILES, hydrogens last

C=C[C@@H]1O[C@@H]1c1ccc(Cl)cc1

Energy above the relaxed shape: 0.359 eV

atom,x (Å),y (Å),z (Å),Fx (eV/Å),Fy (eV/Å),Fz (eV/Å)
C1,1.565,2.239,-0.585,2.347,-0.746,0.404
C2,1.756,1.139,-1.328,-2.414,1.481,0.393
C3,0.713,0.529,-2.181,0.314,1.115,-0.212
O4,-0.601,1.119,-2.107,0.285,-0.754,0.222
C5,-0.406,-0.247,-1.667,-0.650,0.028,0.130
C6,-0.596,-0.541,-0.204,0.255,-1.299,-1.679
C7,-0.370,-1.881,0.192,-1.053,2.849,3.398
C8,-0.532,-2.176,1.568,-0.195,0.529,-0.866
C9,-0.970,-1.185,2.469,0.684,-0.363,-1.317
Cl10,-1.168,-1.612,4.111,-0.114,0.032,0.458
C11,-1.177,0.110,2.016,-0.359,-0.262,0.230
C12,-1.023,0.421,0.674,0.057,0.698,0.166
H13,0.654,2.746,-0.571,-1.265,0.691,-0.001
H14,2.407,2.631,0.042,-0.963,-0.378,-0.705
H15,2.662,0.670,-1.335,2.366,-1.195,-0.004
H16,1.032,0.359,-3.203,-0.032,-0.251,-0.039
H17,-0.817,-0.980,-2.369,-0.008,0.135,0.358
H18,-0.077,-2.600,-0.468,0.731,-1.759,-1.656
H19,-0.347,-3.166,1.930,0.030,-0.354,0.151
H20,-1.522,0.859,2.692,-0.106,0.339,0.407
H21,-1.216,1.438,0.314,0.090,-0.535,0.162

C=C[C@@H](O/C=C/C#CC)C1CCC1

Energy above the relaxed shape: 0.297 eV

atom,x (Å),y (Å),z (Å),Fx (eV/Å),Fy (eV/Å),Fz (eV/Å)
C1,1.519,-0.505,-2.182,0.181,0.030,-0.160
C2,1.623,-1.269,-1.097,-0.121,-0.029,-1.118
C3,0.628,-1.241,-0.018,2.621,0.687,4.241
O4,-0.245,-0.155,-0.030,-1.000,0.360,-0.629
C5,0.253,1.068,0.266,0.166,-0.093,-0.045
C6,-0.488,2.173,0.113,-0.041,-0.057,-0.011
C7,0.008,3.465,0.441,0.012,0.028,0.035
C8,0.398,4.578,0.708,-0.013,-0.035,-0.015
C9,0.874,5.920,1.027,-0.006,0.002,-0.010
C10,-0.106,-2.515,0.183,-0.660,-0.481,-0.643
C11,-1.203,-2.634,1.264,0.014,0.076,-0.024
C12,-2.053,-3.419,0.240,-0.044,-0.008,-0.014
C13,-1.178,-2.822,-0.886,-0.170,-0.274,0.063
H14,2.216,-0.606,-3.000,0.073,0.097,0.013
H15,0.738,0.237,-2.273,-0.031,-0.044,-0.028
H16,2.415,-2.008,-1.026,-0.091,0.015,0.115
H17,1.264,-1.096,0.998,-0.974,-0.354,-1.767
H18,1.271,1.102,0.636,0.015,-0.053,0.011
H19,-1.496,2.084,-0.271,0.020,0.002,-0.005
H20,0.431,6.654,0.355,-0.003,0.001,0.003
H21,0.614,6.195,2.048,-0.002,-0.002,0.004
H22,1.955,5.981,0.924,0.011,-0.006,0.003
H23,0.600,-3.345,0.261,0.038,0.136,-0.020
H24,-0.942,-3.125,2.198,0.018,0.011,-0.010
H25,-1.638,-1.658,1.470,-0.008,0.021,0.023
H26,-3.120,-3.216,0.210,0.002,-0.011,0.013
H27,-1.896,-4.493,0.335,-0.004,0.000,0.000
H28,-0.898,-3.464,-1.717,-0.013,-0.026,-0.028
H29,-1.606,-1.898,-1.271,0.007,0.006,0.005

O=C(CCl)OCC1CC1

Energy above the relaxed shape: 6.203 eV

atom,x (Å),y (Å),z (Å),Fx (eV/Å),Fy (eV/Å),Fz (eV/Å)
O1,-2.408,0.181,-0.132,3.942,1.509,-5.937
C2,-1.599,0.360,-1.155,0.328,-3.359,5.691
C3,-1.715,-0.213,-2.704,-4.913,7.085,4.763
Cl4,-3.481,-0.434,-2.938,0.698,-0.505,-0.260
O5,-0.179,0.727,-0.898,-4.338,-0.696,-2.789
C6,0.206,1.007,0.423,-2.201,2.419,0.038
C7,0.442,-0.297,1.145,-3.952,3.691,-6.314
C8,1.769,-0.965,0.974,0.697,-5.877,-5.682
C9,1.355,-0.264,2.046,10.465,3.726,15.043
H10,-1.543,0.787,-3.062,0.685,-0.243,-1.626
H11,-1.143,-0.958,-2.954,3.108,-3.950,-1.155
H12,-0.767,1.809,0.926,3.233,-2.529,-1.086
H13,1.152,1.586,0.160,-1.036,-0.619,1.426
H14,-0.363,-0.854,1.362,-2.842,-1.872,0.207
H15,1.668,-2.127,0.890,0.472,2.338,0.262
H16,2.442,-0.492,0.267,-0.068,-0.414,0.052
H17,1.375,-0.770,3.155,-0.513,1.410,-2.817
H18,2.367,0.717,2.124,-3.765,-2.113,0.182

C=CCC/C(CC=C)=N\C

Energy above the relaxed shape: 0.436 eV

atom,x (Å),y (Å),z (Å),Fx (eV/Å),Fy (eV/Å),Fz (eV/Å)
C1,1.230,-0.966,-3.395,-1.911,-0.513,2.860
C2,0.608,0.013,-2.677,0.911,0.233,-1.881
C3,-0.349,-0.149,-1.541,0.799,-2.070,-0.426
C4,0.217,0.486,-0.281,-1.318,1.496,-0.164
C5,-0.715,0.289,0.869,-1.661,1.099,0.770
C6,-0.531,-0.945,1.698,-0.945,-0.356,0.053
C7,0.649,-0.793,2.577,0.283,-0.590,0.382
C8,1.740,-1.544,2.498,0.766,-0.245,-0.135
N9,-1.671,1.088,1.238,0.758,-1.642,0.034
C10,-1.924,2.270,0.499,0.768,2.531,1.501
H11,1.905,-0.760,-4.181,0.460,0.039,-0.618
H12,1.025,-2.014,-3.024,0.524,1.105,-0.893
H13,0.793,1.050,-3.017,-0.112,-0.484,0.351
H14,-0.451,-1.260,-1.386,-0.156,0.927,-0.010
H15,-1.327,0.228,-1.837,-0.042,0.208,0.300
H16,0.315,1.569,-0.480,0.172,-0.394,0.182
H17,1.170,0.105,-0.008,0.880,-0.479,-0.082
H18,-0.413,-1.806,1.041,0.243,-0.091,-0.078
H19,-1.462,-1.138,2.280,0.686,0.380,-0.295
H20,0.600,-0.073,3.368,-0.198,0.456,0.229
H21,2.583,-1.421,3.177,-0.276,0.057,-0.128
H22,1.866,-2.297,1.725,-0.136,0.039,0.094
H23,-1.876,2.175,-0.535,0.040,-0.406,-2.013
H24,-2.879,2.751,0.744,0.129,-0.522,0.145
H25,-1.153,3.065,0.755,-0.662,-0.779,-0.181

CN(/C=C\CC#N)Cc1ccccc1

Energy above the relaxed shape: 7.240 eV

atom,x (Å),y (Å),z (Å),Fx (eV/Å),Fy (eV/Å),Fz (eV/Å)
C1,-1.573,0.769,2.252,2.521,-2.810,3.770
N2,-1.064,-0.075,1.243,-5.082,-2.316,2.115
C3,-1.638,-1.377,1.308,1.977,-0.006,-2.644
C4,-1.376,-2.334,0.393,-2.497,-3.000,2.264
C5,-0.437,-2.337,-0.714,-6.513,4.293,-4.911
C6,0.774,-2.799,-0.568,14.694,-8.203,2.623
N7,1.882,-3.433,-0.387,-8.085,4.973,-1.373
C8,0.248,0.084,1.160,3.994,0.698,-5.168
C9,0.515,0.880,-0.304,19.063,-13.112,13.969
C10,2.008,0.854,-0.624,-4.140,-2.538,3.653
C11,2.461,1.522,-1.602,-3.247,4.002,-5.254
C12,1.438,2.301,-2.369,-1.847,-1.025,0.904
C13,0.055,2.209,-1.981,4.218,1.752,-1.257
C14,-0.268,1.509,-0.816,-13.523,11.098,-9.930
H15,-1.148,0.550,3.392,-0.787,0.251,-2.569
H16,-1.296,1.696,2.034,0.901,4.099,-0.686
H17,-2.557,0.658,2.284,-4.297,-0.057,0.353
H18,-2.278,-1.669,2.077,-1.157,0.292,1.245
H19,-1.977,-3.375,0.543,1.618,2.604,-0.199
H20,-0.951,-2.884,-1.639,1.038,1.034,1.668
H21,-0.294,-1.235,-1.093,-0.484,-1.607,0.453
H22,0.786,-0.824,1.117,0.518,-1.287,-0.526
H23,0.692,0.516,1.997,0.652,1.645,1.227
H24,2.664,0.217,-0.100,0.304,-0.867,0.868
H25,3.306,1.357,-2.131,3.199,-0.114,-0.718
H26,1.693,2.861,-3.274,0.041,-0.164,0.485
H27,-0.597,2.939,-2.366,-0.938,0.371,-0.835
H28,-1.213,1.615,-0.412,-2.140,-0.005,0.474

COc1ccc([C@@H]2CCC=C2C=O)cc1

Energy above the relaxed shape: 2.965 eV

atom,x (Å),y (Å),z (Å),Fx (eV/Å),Fy (eV/Å),Fz (eV/Å)
C1,1.737,3.733,-2.732,0.812,-4.325,4.698
O2,0.842,2.631,-2.795,-1.197,-0.553,-1.344
C3,0.682,1.688,-1.804,2.843,2.530,-0.014
C4,-0.227,0.715,-2.048,1.353,-2.358,5.607
C5,-0.391,-0.304,-1.027,1.120,2.151,-1.295
C6,0.392,-0.280,0.116,0.143,-0.452,1.854
C7,0.184,-1.355,1.246,-0.879,1.211,-0.606
C8,-0.051,-2.790,0.694,-0.701,0.345,2.478
C9,-1.663,-3.008,0.783,2.604,-4.478,-2.813
C10,-2.176,-2.053,1.635,9.875,5.353,0.330
C11,-1.186,-1.042,1.910,-0.446,-2.381,0.429
C12,-1.269,0.104,2.899,-8.481,-5.682,-2.737
O13,-0.472,0.859,3.117,7.254,5.701,1.861
C14,1.301,0.778,0.368,0.125,0.447,-1.273
C15,1.527,1.741,-0.651,-1.328,-1.070,0.816
H16,1.690,4.249,-3.582,-0.317,2.020,-3.086
H17,2.720,3.294,-2.506,0.251,0.455,-0.686
H18,1.499,4.209,-1.813,-0.294,1.506,0.445
H19,-0.746,0.593,-2.873,-2.318,0.057,-3.915
H20,-1.134,-1.041,-1.204,-0.375,-0.676,0.019
H21,1.046,-1.252,1.959,-0.935,-0.257,-0.591
H22,0.516,-3.470,1.406,-1.044,0.391,-0.952
H23,0.377,-2.871,-0.267,0.184,-0.374,-1.159
H24,-2.149,-2.934,-0.208,0.324,-0.200,0.115
H25,-1.801,-4.084,1.106,-0.234,1.107,-0.262
H26,-3.014,-1.914,2.002,-8.136,0.656,3.129
H27,-2.321,0.284,3.312,0.506,-0.626,-0.071
H28,1.833,0.882,1.331,-0.341,-0.347,-0.695
H29,2.265,2.522,-0.474,-0.368,-0.150,-0.280

CC(=O)O[C@@H](CC(F)F)c1ccc(C)cc1

Energy above the relaxed shape: 0.368 eV

atom,x (Å),y (Å),z (Å),Fx (eV/Å),Fy (eV/Å),Fz (eV/Å)
C1,-1.415,2.045,2.935,0.023,0.005,0.020
C2,-0.309,1.677,1.994,0.012,0.005,-0.005
O3,0.349,2.447,1.347,-0.013,-0.016,0.015
O4,-0.142,0.335,1.953,0.010,-0.001,0.025
C5,0.843,-0.137,1.004,-0.002,-0.032,-0.020
C6,1.197,-1.543,1.454,0.079,-0.015,-0.090
C7,1.828,-1.568,2.820,3.404,-2.428,-4.559
F8,2.112,-2.852,3.166,0.045,-0.161,0.010
F9,3.010,-0.891,2.797,0.131,0.069,-0.031
C10,0.292,-0.107,-0.395,0.000,0.016,-0.005
C11,-0.897,-0.764,-0.707,-0.025,-0.023,0.011
C12,-1.388,-0.754,-2.006,0.003,-0.005,0.018
C13,-0.705,-0.090,-3.025,-0.008,0.005,-0.040
C14,-1.251,-0.057,-4.425,-0.010,0.004,0.016
C15,0.480,0.568,-2.705,0.023,0.008,0.012
C16,0.971,0.566,-1.404,0.015,0.014,0.002
H17,-1.438,3.122,3.060,0.001,-0.003,0.003
H18,-2.361,1.703,2.521,-0.024,-0.008,-0.011
H19,-1.275,1.551,3.894,0.001,0.013,-0.017
H20,1.714,0.512,1.064,0.006,0.010,0.002
H21,0.302,-2.164,1.474,-0.011,-0.011,0.001
H22,1.903,-1.982,0.749,-0.024,0.008,0.004
H23,1.285,-1.186,3.510,-3.633,2.562,4.658
H24,-1.446,-1.281,0.071,0.007,0.005,-0.015
H25,-2.310,-1.272,-2.234,0.001,0.005,0.004
H26,-1.830,-0.953,-4.642,-0.001,-0.001,0.001
H27,-0.448,0.017,-5.156,0.006,0.002,-0.006
H28,-1.906,0.804,-4.563,0.003,-0.006,0.001
H29,1.022,1.096,-3.479,-0.003,-0.007,0.001
H30,1.880,1.104,-1.167,-0.013,-0.014,-0.005